Deprotonation enthalpies (computed, gas phase, 298.15 K, machine-learned potential, ±0.5 kcal/mol)

C#CCC(=C=O)C#N

ion formed	atom	deprotonation enthalpy (kcal/mol)
[C-]#CCC(=C=O)C#N	C	367.9

C#CCC(=C=O)C=O

ion formed	atom	deprotonation enthalpy (kcal/mol)
[C-]#CCC(=C=O)C=O	C	366.7